Proton affinities (calculated, isolated molecules, 298.15 K, ±0.02 eV)

COC(O)CCC#N:

| ion formed | atom | proton affinity (eV) |
| --- | --- | --- |
| C[OH+]C(O)CCC#N | O | 8.505 |
| COC(O)CCC#[NH+] | N | 8.468 |
| COC([OH2+])CCC#N | O | 8.335 |

COC(O)CCc1ccccc1:

| ion formed | atom | proton affinity (eV) |
| --- | --- | --- |
| C[OH+]C(O)CCc1ccccc1 | O | 8.876 |

COC(O)CCl:

| ion formed | atom | proton affinity (eV) |
| --- | --- | --- |
| C[OH+]C(O)CCl | O | 8.220 |

COC(O)CF:

| ion formed | atom | proton affinity (eV) |
| --- | --- | --- |
| C[OH+]C(O)CF | O | 8.238 |

COC(O)COC(C)=O:

| ion formed | atom | proton affinity (eV) |
| --- | --- | --- |
| COC(O)COC(C)=[OH+] | O | 9.026 |
| COC(O)C[OH+]C(C)=O | O | 8.095 |

COC(O)C[N+](=O)[O-]:

| ion formed | atom | proton affinity (eV) |
| --- | --- | --- |
| C[OH+]C(O)C[N+](=O)[O-] | O | 8.301 |
| COC([OH2+])C[N+](=O)[O-] | O | 8.004 |

COC(O)Cc1ccc([N+](=O)[O-])cc1:

| ion formed | atom | proton affinity (eV) |
| --- | --- | --- |
| C[OH+]C(O)Cc1ccc([N+](=O)[O-])cc1 | O | 8.347 |

COC(O)Cc1ccncc1:

| ion formed | atom | proton affinity (eV) |
| --- | --- | --- |
| COC(O)Cc1cc[nH+]cc1 | N | 9.966 |
| C[OH+]C(O)Cc1ccncc1 | O | 8.471 |

COCC(O)CC#N:

| ion formed | atom | proton affinity (eV) |
| --- | --- | --- |
| COCC(O)CC#[NH+] | N | 8.433 |
| C[OH+]CC(O)CC#N | O | 8.352 |
| COCC([OH2+])CC#N | O | 8.197 |

COCC(O)CC(N)=O:

| ion formed | atom | proton affinity (eV) |
| --- | --- | --- |
| COCC(O)CC(N)=[OH+] | O | 9.324 |

COCC(O)CC1CC1:

| ion formed | atom | proton affinity (eV) |
| --- | --- | --- |
| COCC([OH2+])CC1CC1 | O | 8.832 |
| C[OH+]CC(O)CC1CC1 | O | 8.794 |

COCC(O)CS:

| ion formed | atom | proton affinity (eV) |
| --- | --- | --- |
| COCC([OH2+])CS | O | 8.676 |
| C[OH+]CC(O)CS | O | 8.669 |
| COCC(O)C[SH2+] | S | 8.624 |